Geometry (calculated, isolated molecules, Å, at the energy minimum)

CC(=O)O/N=C\C=C\[C@@H]1CO1, C7H9NO3:

Rotational constants (GHz): 3.888, 0.345, 0.324

20
CC(=O)O/N=C\C=C\[C@@H]1CO1
H 0.5925 -0.1947 -0.9228
O 3.5165 2.4471 -0.3074
C -3.8984 -1.7448 -0.1416
O -1.6053 -1.0526 -0.7061
C 4.1052 1.3848 0.4350
H -4.2652 -0.7245 -0.0700
N -1.7791 -0.2929 0.4685
H -4.6562 -2.3974 -0.5597
H 4.0642 1.5007 1.5110
O -2.6145 -2.4717 -2.0333
C -0.7137 0.3726 0.7276
C 2.8568 1.1732 -0.3054
C 0.5284 0.3969 -0.0210
C -2.7026 -1.8102 -1.0407
H -3.6330 -2.0591 0.8644
H -0.7952 0.9762 1.6237
H 5.0287 0.9936 0.0290
H 2.9061 0.6438 -1.2498
H 1.4954 1.7303 1.2994
C 1.5693 1.1287 0.3992

CC(=O)O/N=C\C=C\CN, C6H10N2O2:

Rotational constants (GHz): 3.084, 0.517, 0.446

20
CC(=O)O/N=C\C=C\CN
N 2.0738 1.6005 2.4403
C 0.3175 -1.6951 -2.5516
O 0.1684 -0.9395 -1.4157
H 0.5266 2.9169 2.8460
H 2.2827 1.9688 1.5223
C -0.3683 1.2537 1.8944
H 2.2752 0.6100 2.4154
H -0.6118 -2.7303 -4.1196
C -1.2354 0.0126 0.0000
H -1.5172 -1.2931 -3.5672
H 0.8699 0.3053 0.4698
H -1.3967 1.4516 2.1844
C -0.1357 0.5269 0.7943
H -2.2505 0.2299 0.3110
H 0.5184 1.4680 3.8032
C 0.6868 1.8376 2.7889
O 1.4387 -1.9361 -2.8934
N -1.1784 -0.6943 -1.0687
C -0.9221 -2.1487 -3.2591
H -1.5421 -2.7445 -2.5947

CC(=O)O/N=C/C=C/F, C5H6FNO2:

Rotational constants (GHz): 7.629, 0.513, 0.482

15
CC(=O)O/N=C/C=C/F
O 0.2571 -1.2646 -0.8484
F -2.8007 1.8667 2.9937
O 1.5415 -2.2615 -2.3155
C 2.2508 -0.0675 -1.6525
C 1.3667 -1.2765 -1.6608
H -0.7097 1.8196 1.4704
H 3.0588 -0.2504 -2.3514
H -3.1053 0.0201 2.2428
C -2.4301 0.8626 2.2007
H 1.6883 0.8173 -1.9385
N 0.1025 -0.0767 -0.1089
H 2.6401 0.1099 -0.6534
H -1.5703 -1.0664 0.5673
C -0.9578 -0.1695 0.6020
C -1.3319 0.9369 1.4526

CC(=O)O/N=C\C=C/F, C5H6FNO2:

Rotational constants (GHz): 5.709, 0.635, 0.574

15
CC(=O)O/N=C\C=C/F
H -2.5634 -0.9447 -1.1337
C 0.5828 -0.5624 0.9860
H 3.9504 0.0885 1.3310
H 0.4426 -1.2078 1.8419
C -1.3372 0.7517 -1.5523
C 1.8989 -0.0187 0.7121
H -3.3928 0.4672 -1.8460
N -0.4899 -0.3645 0.3109
H -2.8999 0.4458 -0.1292
C 2.9507 -0.2869 1.4834
C -2.6395 0.1394 -1.1388
O -1.1715 1.4625 -2.4994
F 2.8541 -1.0770 2.5573
O -0.2282 0.4818 -0.7840
H 2.0431 0.6253 -0.1392

CC(=O)O/N=C\C=C\F, C5H6FNO2:

Rotational constants (GHz): 4.873, 0.622, 0.554

15
CC(=O)O/N=C\C=C\F
H -1.6411 1.3360 2.0666
C 2.7594 -1.3441 -1.2072
H 1.2250 -0.0253 -1.7699
H 1.3921 -1.4268 1.0367
N -0.1226 -0.2167 0.6488
H -3.2681 1.6083 1.3822
C -1.7916 1.2476 -0.0617
F 3.4209 -1.2692 -2.3587
O -2.2686 1.9458 -0.9069
O -0.6252 0.5950 -0.3875
H 3.2343 -2.0019 -0.4930
C 1.6348 -0.6618 -1.0021
C -2.3558 1.0279 1.3080
C 0.9633 -0.7870 0.2752
H -2.5569 -0.0277 1.4694

CC(=O)O/N=C\C=C/N(C)C, C7H12N2O2:

Rotational constants (GHz): 3.762, 0.379, 0.349

23
CC(=O)O/N=C\C=C/N(C)C
H -1.6243 3.7081 1.8654
N -0.6249 1.7428 0.5051
H -1.3266 0.0500 -0.1809
H 0.1160 -4.3017 -0.0879
C 1.0910 -1.4872 -0.1552
H -0.8245 5.2820 1.5927
C 0.7288 -3.7767 -0.8268
H 1.7731 -3.8823 -0.5446
C -0.9106 -2.0675 -1.4558
C -0.4156 0.5173 0.1624
O 1.4310 4.1863 1.7546
H -1.1390 -2.7951 -2.2319
H 1.6322 0.2898 0.7446
H 0.5804 -4.2494 -1.7967
N 0.3895 -2.3721 -0.9105
C 0.4471 3.6308 1.3531
H -1.2749 4.2154 0.2309
C 0.8171 -0.2186 0.2552
H -1.7048 -2.1077 -0.7033
H 2.0639 -1.8740 0.1233
O 0.5846 2.3310 0.9577
C -0.9116 4.2558 1.2542
H -0.8976 -1.0772 -1.9057